Computed conformers (isolated molecules, atoms numbered as in the SMILES, hydrogens last, from a machine-learned potential, ±0.004 eV)

c1nnc(CCCC2CCCCCCC2)o1:

| conformer | shape | ΔE (eV) |
| --- | --- | --- |
| 1 | N3-C4-C5-C6 -16°; C4-C5-C6-C7 -69°; C5-C6-C7-C8 -177°; C6-C7-C8-C9 174° | 0.000 |
| 2 | N3-C4-C5-C6 -113°; C4-C5-C6-C7 52°; C5-C6-C7-C8 57°; C6-C7-C8-C9 65° | 0.017 |
| 3 | N3-C4-C5-C6 6°; C4-C5-C6-C7 -179°; C5-C6-C7-C8 -175°; C6-C7-C8-C9 -163° | 0.027 |
| 4 | N3-C4-C5-C6 -119°; C4-C5-C6-C7 62°; C5-C6-C7-C8 -175°; C6-C7-C8-C9 71° | 0.028 |
| 5 | N3-C4-C5-C6 121°; C4-C5-C6-C7 -64°; C5-C6-C7-C8 171°; C6-C7-C8-C9 164° | 0.029 |

c1nnc(CCCc2c[nH]nc2O[C@H]2CC[C@H]3CCCC[C@H]3S2)[nH]1:

| conformer | shape | ΔE (eV) |
| --- | --- | --- |
| 1 | N3-C4-C5-C6 -93°; C4-C5-C6-C7 -68°; C5-C6-C7-C8 -62°; C6-C7-C8-C9 -70°; N11-C12-O13-C14 -25°; O13 on C14 axial; C18 on C17 equatorial; C21 on C22 axial; C16 on C17 axial; S23 on C22 equatorial | 0.000 |
| 2 | N3-C4-C5-C6 -19°; C4-C5-C6-C7 -54°; C5-C6-C7-C8 -41°; C6-C7-C8-C9 122°; N11-C12-O13-C14 0°; O13 on C14 axial; C18 on C17 equatorial; C21 on C22 axial; C16 on C17 axial; S23 on C22 equatorial | 0.216 |
| 3 | N3-C4-C5-C6 -107°; C4-C5-C6-C7 71°; C5-C6-C7-C8 74°; C6-C7-C8-C9 21°; N11-C12-O13-C14 -10°; O13 on C14 axial; C18 on C17 equatorial; C21 on C22 axial; C16 on C17 axial; S23 on C22 equatorial | 0.236 |
| 4 | N3-C4-C5-C6 83°; C4-C5-C6-C7 -180°; C5-C6-C7-C8 178°; C6-C7-C8-C9 -3°; N11-C12-O13-C14 -21°; O13 on C14 axial; C18 on C17 equatorial; C21 on C22 axial; C16 on C17 axial; S23 on C22 equatorial | 0.300 |
| 5 | N3-C4-C5-C6 33°; C4-C5-C6-C7 68°; C5-C6-C7-C8 64°; C6-C7-C8-C9 88°; N11-C12-O13-C14 -13° | 0.322 |